Conformers, computed (isolated molecules, atoms numbered as in the SMILES, hydrogens last, machine-learned potential, ±0.1 kcal/mol)

N#Cc1ccc2nc(C3CC3)[nH]c2c1

conformer	shape	energy above the lowest (kcal/mol)
1	N7-C8-C9-C10 28°	0.00
2	N7-C8-C9-C10 -146°	1.63

O=C(c1nnns1)[C@H](/N=C/[C@H]1C[C@@H]2CC[C@H]2CO1)C1CCCC1

conformer	shape	energy above the lowest (kcal/mol)
1	O1-C2-C3-N4 157°; O1-C2-C8-N9 121°; C2-C8-N9-C10 123°; N9-C10-C11-C12 26°; C2-C8-C19-C20 70°; C10 on C11 axial; C14 on C13 equatorial; C15 on C16 equatorial	0.00
2	O1-C2-C3-N4 162°; O1-C2-C8-N9 120°; C2-C8-N9-C10 121°; N9-C10-C11-C12 98°; C2-C8-C19-C20 -171°	5.20
3	O1-C2-C3-N4 -161°; O1-C2-C8-N9 -121°; C2-C8-N9-C10 122°; N9-C10-C11-C12 95°; C2-C8-C19-C20 -170°	5.39
4	O1-C2-C3-N4 180°; O1-C2-C8-N9 55°; C2-C8-N9-C10 120°; N9-C10-C11-C12 97°; C2-C8-C19-C20 -177°	5.84
5	O1-C2-C3-N4 -173°; O1-C2-C8-N9 16°; C2-C8-N9-C10 121°; N9-C10-C11-C12 15°; C2-C8-C19-C20 63°	6.14

O=C(c1nnns1)[C@H](/N=C/[C@H]1C[C@@H]2CC[C@@H]2CO1)C1CCCC1

conformer	shape	energy above the lowest (kcal/mol)
1	O1-C2-C3-N4 169°; O1-C2-C8-N9 111°; C2-C8-N9-C10 119°; N9-C10-C11-C12 94°; C2-C8-C19-C20 -65°	0.00
2	O1-C2-C3-N4 161°; O1-C2-C8-N9 123°; C2-C8-N9-C10 121°; N9-C10-C11-C12 93°; C2-C8-C19-C20 -170°	1.03
3	O1-C2-C3-N4 169°; O1-C2-C8-N9 101°; C2-C8-N9-C10 117°; N9-C10-C11-C12 22°; C2-C8-C19-C20 177°	1.26
4	O1-C2-C3-N4 -170°; O1-C2-C8-N9 12°; C2-C8-N9-C10 104°; N9-C10-C11-C12 89°; C2-C8-C19-C20 64°	1.44
5	O1-C2-C3-N4 171°; O1-C2-C8-N9 106°; C2-C8-N9-C10 118°; N9-C10-C11-C12 -119°; C2-C8-C19-C20 177°	3.14

O=C(c1nnns1)[C@H](/N=C\[C@H]1C[C@H]2CC[C@@H]2CO1)C1CCCC1

conformer	shape	energy above the lowest (kcal/mol)
1	O1-C2-C3-N4 177°; O1-C2-C8-N9 41°; C2-C8-N9-C10 88°; N9-C10-C11-C12 176°; C2-C8-C19-C20 55°; C10 on C11 equatorial; C14 on C13 equatorial; C15 on C16 equatorial	0.00
2	O1-C2-C3-N4 -165°; O1-C2-C8-N9 -132°; C2-C8-N9-C10 61°; N9-C10-C11-C12 153°; C2-C8-C19-C20 -50°; C10 on C11 equatorial; C14 on C13 equatorial; C15 on C16 equatorial	0.57
3	O1-C2-C3-N4 -175°; O1-C2-C8-N9 46°; C2-C8-N9-C10 118°; N9-C10-C11-C12 -75°; C2-C8-C19-C20 -61°; C10 on C11 equatorial; C14 on C13 equatorial; C15 on C16 equatorial	1.02
4	O1-C2-C3-N4 -165°; O1-C2-C8-N9 17°; C2-C8-N9-C10 107°; N9-C10-C11-C12 -72°; C2-C8-C19-C20 61°; C10 on C11 equatorial; C14 on C13 equatorial; C15 on C16 equatorial	1.72
5	O1-C2-C3-N4 -165°; O1-C2-C8-N9 21°; C2-C8-N9-C10 108°; N9-C10-C11-C12 -73°; C2-C8-C19-C20 -173°; C10 on C11 equatorial; C14 on C13 equatorial; C15 on C16 equatorial	2.57

C=C(C)C[C@H](C#N)N(C)C

conformer	shape	energy above the lowest (kcal/mol)
1	C1-C2-C4-C5 -129°; C2-C4-C5-C6 177°; C4-C5-N8-C9 62°	0.00
2	C1-C2-C4-C5 106°; C2-C4-C5-C6 -69°; C4-C5-N8-C9 64°	0.66
3	C1-C2-C4-C5 94°; C2-C4-C5-C6 -173°; C4-C5-N8-C9 67°	0.92
4	C1-C2-C4-C5 -1°; C2-C4-C5-C6 -171°; C4-C5-N8-C9 60°	1.59
5	C1-C2-C4-C5 119°; C2-C4-C5-C6 66°; C4-C5-N8-C9 78°	2.61

C#CCC(=O)/C(N)=C/C=C

conformer	shape	energy above the lowest (kcal/mol)
1	C2-C3-C4-O5 108°; C3-C4-C6-N7 -175°; C4-C6-N7-H14 -148°; C6-C8-C9-C10 -174°	0.00
2	C2-C3-C4-O5 -112°; C3-C4-C6-N7 -174°; C4-C6-N7-H14 -150°; C6-C8-C9-C10 -177°	0.15
3	C2-C3-C4-O5 -3°; C3-C4-C6-N7 -174°; C4-C6-N7-H14 -149°; C6-C8-C9-C10 -176°	0.74
4	C2-C3-C4-O5 -106°; C3-C4-C6-N7 173°; C4-C6-N7-H14 152°; C6-C8-C9-C10 -24°	1.39
5	C2-C3-C4-O5 114°; C3-C4-C6-N7 173°; C4-C6-N7-H14 152°; C6-C8-C9-C10 -24°	1.55